Bond strengths (calculated, gas phase, 298.15 K, machine-learned potential, ±2 kJ/mol)

**CS(=O)(=O)c1cc(C#Cc2cnnnc2)c(O)nn1**

bond: radicals formed | bond dissociation enthalpy (kJ/mol)
C-S: methyl radical, [CH3] + O=[S](=O)c1cc(C#Cc2cnnnc2)c(O)nn1 | 312
C-S: C[S](=O)=O + Oc1nn[c]cc1C#Cc1cnnnc1 | 324
O-H: CS(=O)(=O)c1cc(C#Cc2cnnnc2)c([O])nn1 + hydrogen atom, [H] | 417
C-H: [CH2]S(=O)(=O)c1cc(C#Cc2cnnnc2)c(O)nn1 + hydrogen atom, [H] | 439
C-H: CS(=O)(=O)c1cc(C#Cc2[c]nnnc2)c(O)nn1 + hydrogen atom, [H] | 453
C-H: CS(=O)(=O)c1[c]c(C#Cc2cnnnc2)c(O)nn1 + hydrogen atom, [H] | 487
C-O: CS(=O)(=O)c1cc(C#Cc2cnnnc2)[c]nn1 + hydroxyl radical, [OH] | 491
C-C: [C]#Cc1cc(S(C)(=O)=O)nnc1O + [c]1cnnnc1 | 579
C-C: CS(=O)(=O)c1c[c]c(O)nn1 + [C]#Cc1cnnnc1 | 587

**FCC1CCC1F**

C-C: [CH2]F + FC1[CH]CC1 | 394
C-H: F[CH]C1CCC1F + hydrogen atom, [H] | 413
C-H: FCC1CC[C]1F + hydrogen atom, [H] | 421
C-H: FC[C]1CCC1F + hydrogen atom, [H] | 423
C-H: FCC1C[CH]C1F + hydrogen atom, [H] | 425
C-H: FCC1[CH]CC1F + hydrogen atom, [H] | 426
C-F: fluorine atom, [F] + [CH2]C1CCC1F | 469
C-F: FCC1[CH]CC1 + fluorine atom, [F] | 490